Computed tautomeric equilibria (isolated molecules, 298.15 K, ±3 kJ/mol)

tautomer A: tautomer B | ΔH (A to B) (kJ/mol) | ΔG (A to B) (kJ/mol)
CC(=O)C1CCCC(N(C)C)O1: CC(O)=C1CCCC(N(C)C)O1 | 32 | 33
CC(=O)C1CCCC(N(C)C)O1: C=C(O)C1CCCC(N(C)C)O1 | 45 | 47
Sc1ccc(Cc2ccccc2)nc1: S=C1C=CC(Cc2ccccc2)=NC1 | 96 | 97
Sc1ccc(Cc2ccccc2)nc1: SC1=CNC(=Cc2ccccc2)C=C1 | 70 | 72
Sc1ccc(Cc2ccccc2)nc1: S=C1C=CC(=Cc2ccccc2)NC1 | 97 | 100